## Reaction enthalpies from bond strengths, calculated (gas phase, 298.15 K, bond dissociation enthalpies in kJ/mol, machine-learned potential, ±2 kJ/mol)

C#Cc1cc(S(C)(=O)=O)[nH]n1 + methane, C -> dimethyl sulfone, CS(C)(=O)=O + C#Cc1cc[nH]n1; broken S-C in C#Cc1cc(S(C)(=O)=O)[nH]n1 362.8, C-H in methane, C 438.0; formed S-C in dimethyl sulfone, CS(C)(=O)=O 302.3, C-H in C#Cc1cc[nH]n1 500.8; ΔH 800.8 - 803.1 = -2.3 kJ/mol